Molecules relaxed and distorted: calculated positions (Å); atoms in the order of the SMILES, hydrogens last

C[S@@](=O)/C(O)=C/C(=O)Cc1ccc([N+](=O)[O-])cc1

376 meV higher:
atom x y z
C1 -4.295 0.413 -0.256
S2 -3.783 -0.743 -1.535
O3 -3.090 0.027 -2.588
C4 -2.498 -1.499 -0.527
O5 -2.950 -2.146 0.533
C6 -1.207 -1.414 -0.916
C7 -0.191 -2.070 -0.117
O8 -0.477 -2.718 0.895
C9 1.256 -1.899 -0.526
C10 1.731 -0.537 -0.081
C11 1.997 -0.309 1.270
C12 2.394 0.945 1.712
C13 2.513 1.965 0.780
N14 2.929 3.297 1.237
O15 3.013 4.182 0.399
O16 3.167 3.437 2.427
C17 2.252 1.774 -0.567
C18 1.860 0.511 -0.990
H19 -3.461 1.078 -0.043
H20 -4.593 -0.151 0.625
H21 -5.036 0.903 -0.610
H22 -2.142 -2.545 0.954
H23 -0.969 -0.853 -1.807
H24 1.343 -1.990 -1.608
H25 1.834 -2.686 -0.048
H26 1.889 -1.118 1.980
H27 2.609 1.142 2.750
H28 2.357 2.597 -1.255
H29 1.652 0.342 -2.039

Relaxed:
atom x y z
C1 -4.295 0.413 -0.256
S2 -3.783 -0.743 -1.535
O3 -3.090 0.027 -2.588
C4 -2.498 -1.499 -0.527
O5 -2.950 -2.146 0.533
C6 -1.207 -1.414 -0.916
C7 -0.191 -2.070 -0.117
O8 -0.477 -2.718 0.895
C9 1.256 -1.899 -0.526
C10 1.731 -0.537 -0.081
C11 1.997 -0.309 1.270
C12 2.394 0.945 1.712
C13 2.513 1.965 0.780
N14 2.929 3.297 1.237
O15 3.013 4.182 0.399
O16 3.167 3.437 2.427
C17 2.252 1.774 -0.567
C18 1.860 0.511 -0.990
H19 -3.461 1.078 -0.043
H20 -4.593 -0.151 0.625
H21 -5.137 0.970 -0.659
H22 -2.142 -2.545 0.954
H23 -0.969 -0.853 -1.807
H24 1.343 -1.990 -1.608
H25 1.834 -2.686 -0.048
H26 1.889 -1.118 1.980
H27 2.609 1.142 2.750
H28 2.357 2.597 -1.255
H29 1.652 0.342 -2.039

C#CCC=C=CCc1ccc(OC)cc1

2309 meV higher:
atom x y z
C1 3.457 0.481 4.464
C2 2.512 -0.206 4.169
C3 1.347 -1.022 3.821
C4 0.129 -0.371 3.639
C5 -0.754 -0.077 2.915
C6 -1.526 0.085 1.872
C7 -1.379 1.221 0.891
C8 -0.889 0.729 -0.449
C9 -1.722 0.687 -1.557
C10 -1.277 0.209 -2.792
C11 0.034 -0.235 -2.917
O12 0.580 -0.716 -4.066
C13 -0.253 -0.736 -5.207
C14 0.887 -0.199 -1.809
C15 0.426 0.275 -0.597
H16 4.295 1.081 4.720
H17 1.311 -1.884 4.491
H18 1.456 -1.404 2.808
H19 -0.183 0.188 4.894
H20 -2.294 -0.653 1.663
H21 -0.684 1.955 1.300
H22 -2.343 1.716 0.761
H23 -2.742 1.038 -1.470
H24 -1.955 0.195 -3.630
H25 0.355 -1.125 -6.017
H26 -1.118 -1.384 -5.055
H27 -0.596 0.269 -5.461
H28 1.904 -0.545 -1.929
H29 1.094 0.297 0.256

Relaxed:
atom x y z
C1 3.457 0.481 4.464
C2 2.512 -0.206 4.169
C3 1.347 -1.022 3.821
C4 0.056 -0.242 3.929
C5 -0.754 -0.077 2.915
C6 -1.526 0.085 1.872
C7 -1.379 1.221 0.891
C8 -0.889 0.729 -0.449
C9 -1.722 0.687 -1.557
C10 -1.277 0.209 -2.792
C11 0.034 -0.235 -2.917
O12 0.580 -0.716 -4.066
C13 -0.253 -0.736 -5.207
C14 0.887 -0.199 -1.809
C15 0.426 0.275 -0.597
H16 4.295 1.081 4.720
H17 1.311 -1.884 4.491
H18 1.456 -1.404 2.808
H19 -0.183 0.188 4.894
H20 -2.294 -0.653 1.663
H21 -0.684 1.955 1.300
H22 -2.343 1.716 0.761
H23 -2.742 1.038 -1.470
H24 -1.955 0.195 -3.630
H25 0.355 -1.125 -6.017
H26 -1.118 -1.384 -5.055
H27 -0.596 0.269 -5.461
H28 1.904 -0.545 -1.929
H29 1.094 0.297 0.256

O=C/N=C\C=C/C1CCC1

9258 meV higher:
atom x y z
O1 1.586 4.110 1.652
C2 1.470 3.918 0.423
N3 0.428 3.632 0.079
C4 -0.058 2.135 -0.263
C5 0.980 1.199 0.515
C6 0.836 -0.113 0.388
C7 -0.474 -0.871 -0.347
C8 -0.204 -2.062 -1.196
C9 -1.364 -2.651 -0.519
C10 -1.146 -1.796 0.751
H11 2.088 4.710 -0.425
H12 -0.864 1.890 -0.460
H13 2.047 1.737 0.947
H14 1.492 -0.833 0.873
H15 -1.184 -0.185 -0.532
H16 -0.149 -1.760 -2.260
H17 0.961 -2.542 -1.078
H18 -1.128 -3.723 -0.340
H19 -2.324 -2.544 -1.158
H20 -0.539 -2.264 1.432
H21 -2.112 -1.502 1.181

Relaxed:
atom x y z
O1 1.578 4.152 1.710
C2 1.393 4.043 0.523
N3 0.264 3.470 -0.058
C4 0.054 2.209 -0.047
C5 0.948 1.196 0.497
C6 0.726 -0.127 0.424
C7 -0.422 -0.834 -0.197
C8 -0.111 -1.986 -1.188
C9 -1.308 -2.760 -0.595
C10 -1.182 -1.878 0.664
H11 2.071 4.485 -0.222
H12 -0.875 1.876 -0.498
H13 1.840 1.553 0.997
H14 1.471 -0.781 0.869
H15 -1.136 -0.149 -0.649
H16 -0.112 -1.750 -2.249
H17 0.833 -2.465 -0.927
H18 -1.211 -3.836 -0.476
H19 -2.224 -2.541 -1.139
H20 -0.511 -2.328 1.395
H21 -2.089 -1.548 1.167

NCc1cccc(/C=C/c2ccc(Cl)cc2)c1

Relaxed:
atom x y z
N1 0.288 -0.606 -4.225
C2 -0.240 0.755 -4.238
C3 -0.922 1.093 -2.935
C4 -2.038 1.932 -2.926
C5 -2.656 2.261 -1.726
C6 -2.169 1.749 -0.531
C7 -1.053 0.908 -0.515
C8 -0.578 0.401 0.774
C9 0.521 -0.345 0.975
C10 0.995 -0.853 2.264
C11 0.368 -0.566 3.484
C12 0.854 -1.076 4.676
C13 1.984 -1.887 4.664
Cl14 2.589 -2.527 6.155
C15 2.631 -2.186 3.476
C16 2.131 -1.666 2.288
C17 -0.440 0.589 -1.733
H18 0.796 -0.794 -5.078
H19 -0.474 -1.271 -4.179
H20 0.606 1.431 -4.383
H21 -0.942 0.949 -5.055
H22 -2.424 2.319 -3.860
H23 -3.523 2.907 -1.723
H24 -2.656 1.999 0.403
H25 -1.193 0.677 1.622
H26 1.136 -0.618 0.125
H27 -0.508 0.064 3.509
H28 0.365 -0.851 5.614
H29 3.507 -2.816 3.482
H30 2.633 -1.899 1.357
H31 0.413 -0.074 -1.767

10102 meV higher:
atom x y z
N1 0.409 -0.541 -4.376
C2 -0.108 0.767 -4.171
C3 -0.882 1.202 -2.910
C4 -1.988 2.026 -2.983
C5 -2.720 2.248 -1.797
C6 -2.257 1.763 -0.597
C7 -1.096 0.899 -0.521
C8 -0.513 0.348 0.905
C9 0.420 -0.181 0.834
C10 0.967 -0.839 2.339
C11 0.431 -0.382 3.360
C12 0.877 -1.206 4.654
C13 2.065 -1.776 4.635
Cl14 2.642 -2.479 6.055
C15 2.677 -2.114 3.443
C16 2.177 -1.624 2.358
C17 -0.479 0.568 -1.757
H18 0.793 -0.820 -5.046
H19 -0.572 -1.259 -4.164
H20 0.598 1.537 -4.353
H21 -1.045 1.020 -5.133
H22 -2.436 2.403 -3.915
H23 -3.558 2.885 -1.748
H24 -2.722 1.984 0.406
H25 -1.207 0.585 1.602
H26 1.060 -0.562 0.072
H27 -0.549 -0.044 3.366
H28 0.324 -0.900 5.603
H29 3.471 -2.777 3.539
H30 2.711 -1.847 1.427
H31 0.346 -0.092 -1.739

N#Cc1ccc([C@H]2CC[C@H](S)CC2)cc1

Relaxed:
atom x y z
N1 1.312 5.257 3.660
C2 1.145 4.311 3.013
C3 0.936 3.139 2.212
C4 2.016 2.325 1.874
C5 1.804 1.193 1.098
C6 0.529 0.853 0.648
C7 0.318 -0.379 -0.192
C8 -0.596 -1.396 0.498
C9 -0.762 -2.656 -0.348
C10 -1.290 -2.320 -1.738
S11 -1.545 -3.806 -2.752
C12 -0.400 -1.296 -2.431
C13 -0.235 -0.041 -1.579
C14 -0.542 1.680 0.998
C15 -0.348 2.814 1.771
H16 3.008 2.580 2.217
H17 2.644 0.563 0.837
H18 1.295 -0.853 -0.332
H19 -0.194 -1.652 1.480
H20 -1.576 -0.940 0.667
H21 0.207 -3.153 -0.454
H22 -1.431 -3.362 0.141
H23 -2.298 -1.906 -1.643
H24 -0.259 -4.177 -2.782
H25 0.582 -1.748 -2.607
H26 -0.814 -1.047 -3.408
H27 -1.206 0.453 -1.468
H28 0.424 0.671 -2.078
H29 -1.542 1.440 0.662
H30 -1.181 3.449 2.037

736 meV higher:
atom x y z
N1 1.296 5.271 3.651
C2 1.133 4.318 3.084
C3 0.907 3.109 2.175
C4 2.013 2.343 1.871
C5 1.788 1.181 1.094
C6 0.472 0.888 0.625
C7 0.322 -0.390 -0.142
C8 -0.598 -1.402 0.519
C9 -0.786 -2.653 -0.325
C10 -1.274 -2.303 -1.705
S11 -1.548 -3.803 -2.775
C12 -0.419 -1.307 -2.456
C13 -0.240 -0.042 -1.580
C14 -0.550 1.669 1.012
C15 -0.373 2.811 1.791
H16 2.985 2.597 2.210
H17 2.653 0.613 0.832
H18 1.278 -0.890 -0.352
H19 -0.176 -1.711 1.518
H20 -1.585 -0.963 0.711
H21 0.213 -3.162 -0.440
H22 -1.411 -3.370 0.175
H23 -2.282 -1.913 -1.662
H24 -0.260 -4.174 -2.785
H25 0.607 -1.728 -2.630
H26 -0.771 -1.035 -3.418
H27 -1.190 0.423 -1.477
H28 0.451 0.687 -2.092
H29 -1.521 1.427 0.652
H30 -1.179 3.452 2.052

O=S(=O)(O)Cc1cccs1

Relaxed:
atom x y z
O1 -3.250 -1.045 -1.081
S2 -1.994 -0.390 -1.069
O3 -1.855 0.976 -1.449
O4 -1.035 -1.259 -1.985
C5 -1.271 -0.615 0.545
C6 0.143 -0.152 0.617
C7 0.605 1.134 0.676
C8 2.022 1.208 0.699
C9 2.609 -0.025 0.655
S10 1.445 -1.275 0.583
H11 -0.305 -0.700 -2.282
H12 -1.381 -1.672 0.777
H13 -1.919 -0.042 1.209
H14 -0.052 1.991 0.684
H15 2.581 2.130 0.750
H16 3.658 -0.265 0.669

1381 meV higher:
atom x y z
O1 -3.230 -1.122 -1.066
S2 -2.048 -0.313 -1.000
O3 -1.816 1.024 -1.508
O4 -1.098 -1.181 -1.961
C5 -1.294 -0.723 0.539
C6 0.148 -0.184 0.632
C7 0.617 1.109 0.706
C8 1.995 1.129 0.707
C9 2.653 -0.085 0.619
S10 1.415 -1.273 0.678
H11 -0.321 -0.680 -2.325
H12 -1.375 -1.747 0.816
H13 -1.910 -0.056 1.195
H14 -0.140 2.093 0.712
H15 2.538 2.154 0.749
H16 3.659 -0.215 0.608